Calculated enthalpies of homolysis of O=[N+]([O-])c1ccc(S(=O)(=O)c2cn[nH]n2)cc1 (gas phase, 298.15 K, some bonds left out, ±0.03 eV):

bond: radicals formed | enthalpy of homolysis (eV)
C-S: O=[N+]([O-])c1cc[c]cc1 + O=[S](=O)c1cn[nH]n1 | 3.583
C-S: O=[N+]([O-])c1ccc([S](=O)=O)cc1 + [c]1cn[nH]n1 | 3.684
N-H: O=[N+]([O-])c1ccc(S(=O)(=O)C2=N[N]N=C2)cc1 + [H] | 4.952
C-H: O=[N+]([O-])c1c[c]c(S(=O)(=O)c2cn[nH]n2)cc1 + [H] | 5.008
C-H: O=[N+]([O-])c1[c]cc(S(=O)(=O)c2cn[nH]n2)cc1 + [H] | 5.035
C-H: O=[N+]([O-])c1ccc(S(=O)(=O)c2[c]n[nH]n2)cc1 + [H] | 5.300